Relaxed molecules, computed positions (Å). Atoms in the order of the SMILES, hydrogens last

C1: at (0.262, 2.712, 0.177)
C2: at (0.203, 1.521, -0.440)
S3: at (0.526, 1.445, -2.176)
C4: at (-0.032, 0.305, 0.326)
C5: at (0.036, -0.949, -0.140)
C6: at (-0.236, -2.077, 0.770)
O7: at (-0.549, -1.991, 1.930)
O8: at (-0.089, -3.262, 0.141)
H9: at (0.420, 3.626, -0.374)
H10: at (0.169, 2.769, 1.253)
H11: at (-0.447, 0.576, -2.479)
H12: at (-0.287, 0.442, 1.371)
H13: at (0.307, -1.179, -1.160)
H14: at (-0.282, -3.940, 0.799)

Bonds of each atom but hydrogen, with their lengths:
C1: C2 1.343, H9 1.079, H10 1.082
C2: C1 1.343, S3 1.767, C4 1.456
S3: C2 1.767, H11 1.339
C4: C2 1.456, C5 1.340, H12 1.084
C5: C4 1.340, C6 1.475, H13 1.080
C6: C5 1.475, O7 1.205, O8 1.350
O7: C6 1.205
O8: C6 1.350, H14 0.964

Double bonds: C1=C2, C4=C5, C6=O7

C4=C5 E: C2 and C6 on opposite sides

SMILES: C=C(S)/C=C/C(=O)O

O1: at (1.516, -2.442, -1.240)
C2: at (0.576, -1.436, -1.390)
O3: at (-0.089, -1.669, -2.576)
C4: at (1.212, -0.047, -1.476)
C5: at (1.804, 0.386, -0.188)
C6: at (1.550, 1.424, 0.644)
C7: at (2.429, 1.274, 1.766)
C8: at (3.148, 0.152, 1.533)
O9: at (2.786, -0.408, 0.342)
O10: at (-0.273, -1.564, -0.258)
C11: at (-1.234, -0.615, 0.002)
C12: at (-1.984, 0.027, -0.981)
C13: at (-2.953, 0.951, -0.596)
C14: at (-3.191, 1.222, 0.744)
C15: at (-2.445, 0.561, 1.717)
C16: at (-1.467, -0.351, 1.348)
H17: at (2.010, -2.266, -0.433)
H18: at (-0.276, -2.614, -2.605)
H19: at (0.461, 0.680, -1.771)
H20: at (1.961, -0.102, -2.265)
H21: at (0.810, 2.188, 0.485)
H22: at (2.512, 1.914, 2.626)
H23: at (3.922, -0.358, 2.074)
H24: at (-1.822, -0.199, -2.022)
H25: at (-3.533, 1.451, -1.360)
H26: at (-3.950, 1.936, 1.030)
H27: at (-2.619, 0.762, 2.764)
H28: at (-0.865, -0.861, 2.087)

Bonds of each atom but hydrogen, with their lengths:
O1: C2 1.385, H17 0.962
C2: O1 1.385, O3 1.380, C4 1.530, O10 1.421
O3: C2 1.380, H18 0.964
C4: C2 1.530, C5 1.482, H19 1.086, H20 1.089
C5: C4 1.482, C6 1.354, O9 1.370
C6: C5 1.354, C7 1.433, H21 1.075
C7: C6 1.433, C8 1.353, H22 1.075
C8: C7 1.353, O9 1.365, H23 1.073
O9: C5 1.370, C8 1.365
O10: C2 1.421, C11 1.375
C11: O10 1.375, C12 1.393, C16 1.391
C12: C11 1.393, C13 1.393, H24 1.077
C13: C12 1.393, C14 1.388, H25 1.082
C14: C13 1.388, C15 1.393, H26 1.081
C15: C14 1.393, C16 1.387, H27 1.080
C16: C11 1.391, C15 1.387, H28 1.081

Aromatic bonds: C5:C6, C5:O9, C6:C7, C7:C8, C8:O9, C11:C12, C11:C16, C12:C13, C13:C14, C14:C15, C15:C16

SMILES: OC(O)(Cc1ccco1)Oc1ccccc1